Calculated conformers (gas phase, atoms numbered as in the SMILES, hydrogens last, machine-learned potential, ±0.4 kJ/mol)

CN(/C=C\CN)CS(C)(=O)=O:

| conformer | shape | relative energy (kJ/mol) |
| --- | --- | --- |
| 1 | C1-N2-C3-C4 162°; C3-C4-C5-N6 93°; C4-C5-N6-H19 176°; C1-N2-C7-S8 68°; N2-C7-S8-C9 72° | 0.0 |
| 2 | C1-N2-C3-C4 14°; C3-C4-C5-N6 66°; C4-C5-N6-H19 61°; C1-N2-C7-S8 -71°; N2-C7-S8-C9 -50° | 1.0 |
| 3 | C1-N2-C3-C4 -12°; C3-C4-C5-N6 111°; C4-C5-N6-H19 -180°; C1-N2-C7-S8 77°; N2-C7-S8-C9 63° | 4.6 |
| 4 | C1-N2-C3-C4 14°; C3-C4-C5-N6 142°; C4-C5-N6-H19 -66°; C1-N2-C7-S8 -80°; N2-C7-S8-C9 -65° | 5.0 |
| 5 | C1-N2-C3-C4 -161°; C3-C4-C5-N6 149°; C4-C5-N6-H19 -64°; C1-N2-C7-S8 -71°; N2-C7-S8-C9 -75° | 7.4 |

N#Cc1cccc(/C=C/C(F)(F)F)c1:

| conformer | shape | relative energy (kJ/mol) |
| --- | --- | --- |
| 1 | C6-C7-C8-C9 170°; C8-C9-C10-F11 -120° | 0.0 |
| 2 | C6-C7-C8-C9 -10°; C8-C9-C10-F11 122° | 0.0 |

O=C(Nc1ncsn1)c1cccc(S[C@@]23CCC[C@@H]2COC3)c1:

| conformer | shape | relative energy (kJ/mol) |
| --- | --- | --- |
| 1 | O1-C2-N3-C4 -146°; C2-N3-C4-N5 170°; O1-C2-C9-C10 33°; C12-C13-S14-C15 90°; C13-S14-C15-C16 -58° | 0.0 |
| 2 | O1-C2-N3-C4 -148°; C2-N3-C4-N5 178°; O1-C2-C9-C10 -139°; C12-C13-S14-C15 96°; C13-S14-C15-C16 -56° | 7.6 |
| 3 | O1-C2-N3-C4 155°; C2-N3-C4-N5 -16°; O1-C2-C9-C10 -35°; C12-C13-S14-C15 94°; C13-S14-C15-C16 -55° | 8.2 |
| 4 | O1-C2-N3-C4 -1°; C2-N3-C4-N5 173°; O1-C2-C9-C10 157°; C12-C13-S14-C15 -84°; C13-S14-C15-C16 68° | 8.2 |
| 5 | O1-C2-N3-C4 -153°; C2-N3-C4-N5 12°; O1-C2-C9-C10 -137°; C12-C13-S14-C15 103°; C13-S14-C15-C16 69° | 11.2 |

COc1cc(OCc2cccc3cncc(OC)c23)ccc1NO:

| conformer | shape | relative energy (kJ/mol) |
| --- | --- | --- |
| 1 | C1-O2-C3-C4 -1°; C4-C5-O6-C7 169°; C5-O6-C7-C8 84°; O6-C7-C8-C9 4°; C15-C16-O17-C18 0° | 0.0 |
| 2 | C1-O2-C3-C4 -3°; C4-C5-O6-C7 -12°; C5-O6-C7-C8 82°; O6-C7-C8-C9 5°; C15-C16-O17-C18 2° | 0.4 |
| 3 | C1-O2-C3-C4 1°; C4-C5-O6-C7 -180°; C5-O6-C7-C8 179°; O6-C7-C8-C9 0°; C15-C16-O17-C18 0° | 0.4 |
| 4 | C1-O2-C3-C4 1°; C4-C5-O6-C7 -10°; C5-O6-C7-C8 81°; O6-C7-C8-C9 6°; C15-C16-O17-C18 2° | 0.7 |
| 5 | C1-O2-C3-C4 0°; C4-C5-O6-C7 -21°; C5-O6-C7-C8 -151°; O6-C7-C8-C9 -107°; C15-C16-O17-C18 10° | 3.4 |

O=C([C@@H]1CCOCS1)[C@@]12CCCCN(B(O)O)[C@@H]1C[C@H](NO)[C@@H]2O:

| conformer | shape | relative energy (kJ/mol) |
| --- | --- | --- |
| 1 | O1-C2-C3-C4 49°; O1-C2-C9-C10 -113°; C13-N14-B15-O16 22°; N14-B15-O16-H40 -176°; N14-B15-O17-H41 22°; C2 on C3 equatorial; hydrogen bond O17-H···O24 1.81 Å | 0.0 |
| 2 | O1-C2-C3-C4 62°; O1-C2-C9-C10 -118°; C13-N14-B15-O16 163°; N14-B15-O16-H40 -25°; N14-B15-O17-H41 176°; C2 on C3 equatorial; hydrogen bond O16-H···O1 1.94 Å; hydrogen bond O24-H···O22 1.93 Å | 2.3 |
| 3 | O1-C2-C3-C4 26°; O1-C2-C9-C10 57°; C13-N14-B15-O16 -177°; N14-B15-O16-H40 176°; N14-B15-O17-H41 7°; C2 on C3 equatorial; hydrogen bond O24-H···O1 2.18 Å | 10.7 |
| 4 | O1-C2-C3-C4 28°; O1-C2-C9-C10 44°; C13-N14-B15-O16 160°; N14-B15-O16-H40 -13°; N14-B15-O17-H41 173°; C2 on C3 equatorial; hydrogen bond O24-H···O22 1.90 Å | 41.0 |
| 5 | O1-C2-C3-C4 73°; O1-C2-C9-C10 68°; C13-N14-B15-O16 5°; N14-B15-O16-H40 178°; N14-B15-O17-H41 -177°; hydrogen bond O24-H···O1 2.08 Å | 49.5 |

O=C([C@@H]1CCOCS1)[C@]12CCCCN(B(O)O)[C@@H]1C[C@@H](NO)[C@@H]2O:

| conformer | shape | relative energy (kJ/mol) |
| --- | --- | --- |
| 1 | O1-C2-C3-C4 31°; O1-C2-C9-C10 151°; C13-N14-B15-O16 9°; N14-B15-O16-H40 11°; N14-B15-O17-H41 16°; C2 on C3 axial; hydrogen bond O17-H···O1 1.76 Å; hydrogen bond O24-H···O22 2.11 Å | 0.0 |
| 2 | O1-C2-C3-C4 29°; O1-C2-C9-C10 142°; C13-N14-B15-O16 167°; N14-B15-O16-H40 176°; N14-B15-O17-H41 -18°; C2 on C3 equatorial | 18.9 |
| 3 | O1-C2-C3-C4 91°; O1-C2-C9-C10 168°; C13-N14-B15-O16 28°; N14-B15-O16-H40 15°; N14-B15-O17-H41 22°; C2 on C3 equatorial; hydrogen bond O17-H···O1 1.87 Å | 29.4 |
| 4 | O1-C2-C3-C4 87°; O1-C2-C9-C10 -3°; C13-N14-B15-O16 154°; N14-B15-O16-H40 177°; N14-B15-O17-H41 -6°; C2 on C3 axial | 30.8 |
| 5 | O1-C2-C3-C4 30°; O1-C2-C9-C10 -26°; C13-N14-B15-O16 166°; N14-B15-O16-H40 -14°; N14-B15-O17-H41 -11°; C2 on C3 equatorial | 34.8 |